Calculated positions (Å), displacements from the relaxed shape (Å), forces (eV/Å, ±0.009) and work on the way back, half of force times distance (eV), distorted molecules. Atoms in the order of the SMILES, hydrogens last

CP(C)[C@@H]1CC[C@H]1c1ccc([N+](=O)[O-])cc1:

atom x y z dx dy dz Fx Fy Fz work
C1 1.540 -0.869 -3.621 0.000 0.000 0.000 0.014 0.012 -0.010 0.000
P2 -0.017 -0.393 -2.771 0.000 0.000 0.000 -0.004 0.014 -0.004 0.000
C3 0.426 1.318 -2.266 0.000 0.000 0.000 -0.028 -0.004 -0.018 0.000
C4 0.263 -1.246 -1.173 0.000 0.000 0.000 -0.005 0.002 -0.001 0.000
C5 0.055 -2.779 -1.105 0.000 0.000 0.000 0.004 -0.017 -0.021 0.000
C6 -0.584 -2.585 0.286 0.000 0.000 0.000 -0.026 -0.017 0.014 0.000
C7 -0.838 -1.102 -0.081 0.000 0.000 0.000 -0.024 0.007 0.000 0.000
C8 -0.698 -0.032 0.954 0.000 0.000 0.000 -0.074 0.088 0.015 0.000
C9 0.449 0.053 1.749 0.000 0.000 0.000 -2.729 2.508 0.420 0.000
C10 0.596 1.057 2.692 0.000 0.000 0.000 -0.058 0.063 0.020 0.000
C11 -0.426 1.985 2.836 0.000 0.000 0.000 0.019 -0.016 -0.009 0.000
N12 -0.278 3.053 3.830 0.000 0.000 0.000 0.028 -0.012 0.027 0.000
O13 0.752 3.077 4.488 0.000 0.000 0.000 -0.010 -0.001 -0.012 0.000
O14 -1.194 3.854 3.942 0.000 0.000 0.000 -0.025 0.021 -0.004 0.000
C15 -1.579 1.934 2.071 0.000 0.000 0.000 -0.015 0.023 0.014 0.000
C16 -1.704 0.919 1.132 0.000 0.000 0.000 0.009 -0.028 -0.018 0.000
H17 1.615 -0.340 -4.570 0.000 0.000 0.000 -0.002 -0.004 0.011 0.000
H18 2.419 -0.638 -3.016 0.000 0.000 0.000 -0.005 -0.003 -0.002 0.000
H19 1.527 -1.938 -3.834 0.000 0.000 0.000 -0.002 -0.007 -0.002 0.000
H20 -0.334 1.709 -1.589 0.000 0.000 0.000 0.003 -0.001 0.000 0.000
H21 0.453 1.961 -3.146 0.000 0.000 0.000 0.002 -0.006 0.007 0.000
H22 1.395 1.356 -1.768 0.000 0.000 0.000 0.021 0.003 0.011 0.000
H23 1.237 -0.976 -0.753 0.000 0.000 0.000 0.017 0.003 0.003 0.000
H24 0.938 -3.408 -1.176 0.000 0.000 0.000 -0.002 0.002 -0.001 0.000
H25 -0.680 -3.106 -1.841 0.000 0.000 0.000 0.007 0.006 0.018 0.000
H26 0.157 -2.670 1.079 0.000 0.000 0.000 0.008 0.003 0.000 0.000
H27 -1.454 -3.187 0.544 0.000 0.000 0.000 0.013 0.007 -0.001 0.000
H28 -1.810 -1.011 -0.570 0.000 0.000 0.000 0.014 -0.002 0.005 0.000
H29 1.179 -0.614 1.638 -0.064 0.058 0.009 2.863 -2.624 -0.435 0.170
H30 1.477 1.135 3.310 0.000 0.000 0.000 -0.013 -0.010 -0.017 0.000
H31 -2.350 2.675 2.215 0.000 0.000 0.000 0.016 -0.014 -0.004 0.000
H32 -2.596 0.866 0.523 0.000 0.000 0.000 -0.018 0.004 -0.005 0.000

Sum of the work: 0.170 eV. Energy above the relaxed shape: 0.156 eV

C=Cc1ccc(C2CC2)cc1:

atom x y z dx dy dz Fx Fy Fz work
C1 -1.357 0.018 4.148 0.007 0.038 0.025 2.373 -3.950 -3.334 0.108
C2 -0.724 -0.798 3.183 -0.070 -0.096 -0.035 0.216 -1.937 4.800 -0.001
C3 -0.472 -0.464 1.856 -0.041 -0.134 0.039 -1.030 4.754 -2.453 0.345
C4 0.446 -0.971 0.990 0.015 0.132 -0.046 -0.816 -5.991 5.267 0.523
C5 0.464 -0.968 -0.364 -0.216 -0.177 -0.071 3.854 3.485 -2.202 0.646
C6 0.138 0.314 -0.962 0.069 0.004 -0.067 -3.923 -4.858 5.807 0.340
C7 0.303 0.564 -2.320 -0.002 -0.108 -0.008 -1.189 4.523 -1.410 0.237
C8 0.490 -0.327 -3.452 -0.051 0.073 -0.104 -1.419 -5.989 1.153 0.242
C9 1.634 0.430 -2.949 -0.036 -0.059 -0.019 0.367 1.324 -2.796 0.019
C10 -0.911 0.935 0.015 -0.113 -0.147 0.131 3.142 4.637 -10.123 1.181
C11 -1.049 0.755 1.266 -0.003 -0.015 0.054 1.961 -5.975 2.398 -0.107
H12 -1.876 0.829 3.767 -0.020 -0.085 -0.119 -0.846 1.747 0.235 0.080
H13 -1.366 -0.471 5.074 0.100 -0.085 -0.058 -0.648 0.320 1.427 0.087
H14 -0.316 -1.915 3.583 -0.137 -0.289 0.055 -0.893 3.224 -1.159 0.437
H15 0.794 -1.874 1.655 -0.120 0.090 0.174 0.635 0.968 -2.169 0.183
H16 1.393 -1.454 -0.715 0.039 -0.037 0.148 -0.935 -0.419 -0.609 0.056
H17 -0.291 1.427 -2.524 -0.040 -0.109 0.123 -0.001 0.915 -0.692 0.092
H18 -0.019 -0.177 -4.432 -0.130 0.076 -0.105 0.755 0.132 1.095 0.102
H19 0.353 -1.433 -2.966 -0.189 -0.013 0.032 0.502 2.276 -1.905 0.093
H20 2.095 1.017 -3.738 0.085 -0.225 -0.113 -0.616 1.006 0.414 0.163
H21 2.401 0.088 -2.373 -0.035 0.016 -0.079 1.515 -1.748 1.620 0.104
H22 -1.245 1.971 -0.477 0.042 0.034 0.086 0.206 -2.147 1.292 -0.023
H23 -1.518 1.465 1.718 0.212 0.078 -0.061 -3.207 3.700 3.344 0.298

Sum of the work: 5.205 eV. Energy above the relaxed shape: 5.418 eV

NC[C@@H]1O[C@@H]1[C@H]1CO1:

atom x y z dx dy dz Fx Fy Fz work
N1 -0.893 -0.544 -2.101 -0.082 0.086 -0.033 1.589 -1.057 1.291 0.132
C2 0.662 -0.677 -1.610 0.093 0.000 -0.013 -3.760 -1.320 1.292 0.183
C3 0.916 0.610 -0.957 0.033 -0.041 0.015 0.197 2.253 -1.215 0.052
O4 1.942 0.682 0.025 0.038 -0.015 -0.006 -0.289 0.025 0.314 0.007
C5 0.572 0.908 0.440 0.021 -0.033 0.016 0.610 1.723 -1.658 0.035
C6 -0.048 -0.075 1.260 0.021 0.017 -0.036 -0.336 -2.158 0.566 0.032
C7 -0.799 0.235 2.421 0.030 -0.044 -0.065 -0.114 2.788 4.834 0.220
O8 -1.532 -0.066 1.324 -0.030 0.035 0.043 -0.157 -0.519 -1.954 0.049
H9 -1.058 -1.433 -2.590 -0.022 0.023 0.015 -0.057 0.497 0.139 -0.007
H10 -1.539 -0.593 -1.263 -0.092 0.005 0.018 1.293 0.114 -1.018 0.068
H11 1.231 -0.817 -2.508 0.008 0.012 -0.053 0.339 -0.253 -0.193 -0.005
H12 0.759 -1.512 -0.824 -0.024 -0.037 0.057 0.119 0.974 -1.585 0.065
H13 0.865 1.471 -1.710 -0.033 -0.019 -0.053 0.236 -1.038 1.311 0.029
H14 0.342 1.950 0.693 0.009 -0.020 0.001 0.135 -0.342 -0.147 -0.004
H15 0.377 -1.073 1.222 -0.013 -0.001 -0.038 -0.139 0.062 -0.147 -0.004
H16 -0.873 1.368 2.784 0.047 0.041 0.040 0.265 -2.359 -0.803 0.058
H17 -0.851 -0.467 3.300 0.072 -0.042 -0.001 0.068 0.610 -1.027 0.010

Sum of the work: 0.920 eV. Energy above the relaxed shape: 0.985 eV

COc1ccc([C@@H](Cc2ccco2)N=O)cc1:

atom x y z dx dy dz Fx Fy Fz work
C1 0.121 4.457 1.133 0.104 0.014 0.007 -6.765 -3.336 -2.322 0.383
O2 0.850 3.416 1.568 -0.032 0.012 0.027 1.126 -2.120 0.323 0.026
C3 0.414 2.128 1.330 -0.039 -0.003 -0.020 2.920 -1.179 1.439 0.070
C4 -0.790 1.721 0.787 -0.021 -0.069 0.010 0.592 5.796 0.186 0.205
C5 -1.106 0.456 0.659 0.000 0.011 0.026 4.381 -2.805 1.604 -0.005
C6 -0.218 -0.575 0.985 0.024 -0.014 -0.053 -0.326 0.735 1.401 0.046
C7 -0.651 -2.018 0.811 -0.065 -0.006 -0.015 4.990 0.522 1.653 0.176
C8 0.304 -2.643 -0.204 0.021 0.047 0.026 -1.818 -4.067 -0.158 0.117
C9 0.062 -2.050 -1.512 -0.043 -0.011 0.038 2.651 2.692 -2.933 0.128
C10 0.958 -1.238 -2.351 0.027 0.099 0.015 -2.654 -3.540 3.523 0.185
C11 0.159 -0.964 -3.442 0.019 -0.042 0.045 1.786 3.049 -3.288 0.121
C12 -1.062 -1.451 -3.258 0.044 -0.052 0.005 -3.453 1.335 -3.899 0.120
O13 -1.156 -2.082 -2.148 -0.005 0.002 -0.063 0.026 -2.240 3.930 0.126
N14 -0.506 -2.686 2.227 0.011 -0.015 0.053 -0.533 0.375 -0.670 0.023
O15 0.401 -3.467 2.303 0.021 0.002 0.017 0.021 0.108 -0.128 0.001
C16 0.997 -0.216 1.621 0.015 -0.014 0.009 -0.090 0.939 -0.710 0.010
C17 1.394 1.129 1.777 0.066 0.003 0.009 -4.944 -0.239 -2.048 0.173
H18 -0.942 4.467 1.631 -0.010 0.063 -0.031 1.600 -0.044 -0.647 -0.001
H19 -0.139 4.420 0.029 0.031 0.026 -0.023 0.613 -0.015 0.955 0.002
H20 0.506 5.318 1.352 -0.023 -0.052 -0.011 2.815 4.698 1.299 0.162
H21 -1.442 2.558 0.464 0.020 0.011 0.020 0.119 -0.939 0.163 0.002
H22 -1.933 0.214 0.237 0.120 0.030 0.056 -5.410 -1.552 -2.567 0.420
H23 -1.623 -2.073 0.523 0.018 0.010 -0.032 -2.826 -0.309 -0.705 0.016
H24 1.382 -2.676 0.018 0.050 -0.051 -0.035 -0.618 0.510 0.214 0.032
H25 -0.003 -3.819 -0.265 -0.030 -0.070 0.020 0.759 2.430 0.113 0.095
H26 1.976 -1.121 -2.064 0.004 0.017 0.121 0.466 0.444 -0.309 0.014
H27 0.450 -0.303 -4.297 -0.008 0.046 0.042 -0.374 -0.912 0.842 0.002
H28 -2.048 -1.343 -3.889 -0.022 0.009 -0.076 2.361 -0.324 1.406 0.081
H29 1.664 -0.990 1.917 -0.006 -0.020 -0.027 0.483 -0.502 0.312 0.001
H30 2.244 1.472 2.228 -0.025 0.058 0.013 2.105 0.490 1.020 0.005

Sum of the work: 2.736 eV. Energy above the relaxed shape: 2.709 eV